**Isomers, computed (isolated molecules, 298.15 K)**

C14H15NO3 (±0.8 kcal/mol):

isomer,enthalpy above the lowest of these (kcal/mol)
C#C[C@@]1(OC(=O)c2ccccc2NC)CCCO1,0.0
ON[C@@H](OCOc1ccccc1)c1ccccc1,8.1

C13H23NS2 (±0.3 kcal/mol):

isomer,enthalpy above the lowest of these (kcal/mol)
C=C[C@@H]1C[C@@H]2SCN[C@H](C(C)(C)C)[C@H]2CS1,0.0
C=C[C@@H]1C[C@@H]2SCN[C@@H](C(C)(C)C)[C@@H]2CS1,0.8
C=C[C@@H]1C[C@@H]2SCN[C@H](C(C)(C)C)[C@@H]2CS1,2.5
C=C[C@@H]1C[C@@H]2SCN[C@@H](C(C)(C)C)[C@H]2CS1,3.1

C10H11NOSi (±0.6 kcal/mol):

isomer,enthalpy above the lowest of these (kcal/mol)
C=C[SiH2]OCc1ccc(C#N)cc1,0.0
CC(=O)[SiH2]Cc1ccc(C#N)cc1,8.7
N#Cc1ccc([C@@H](C=O)C[SiH3])cc1,16.1
N#Cc1ccc(/C=C(\O)C[SiH3])cc1,16.4
c1coc(C[SiH2]c2ccncc2)c1,16.9
N#Cc1ccc(/C=C/OC[SiH3])cc1,34.0

C7H14NOP (±0.2 kcal/mol):

isomer,enthalpy above the lowest of these (kcal/mol)
CP(C)/C(CC1CC1)=N/O,0.0
CP(C)/C(CC1CC1)=N\O,1.4